Acidities of C=CC(NC(=O)c1ccccc1)C(F)(F)F, calculated (isolated molecules, 298.15 K, ±0.03 eV):

| ion formed | atom | deprotonation enthalpy (eV) |
| --- | --- | --- |
| C=CC([N-]C(=O)c1ccccc1)C(F)(F)F | N | 14.782 |